Effects of one substituent, computed (isolated molecules, 298.15 K, machine-learned potential, ±2 kJ/mol):

Bond dissociation enthalpy:

| substituent | molecule | product | bond dissociation enthalpy (kJ/mol) |
| --- | --- | --- | --- |
| dihydroxyboryl | OB(O)C=C=Cc1ccc(Cl)cc1 | OB(O)[C]=C=Cc1ccc(Cl)cc1 + [H] | 334 |
| H | C=C=Cc1ccc(Cl)cc1 | [CH]=C=Cc1ccc(Cl)cc1 + [H] | 351 |
| phenyl | Clc1ccc(C=C=Cc2ccccc2)cc1 | Clc1ccc(C=C=[C]c2ccccc2)cc1 + [H] | 338 |
| acetoxy | CC(=O)OC=C=Cc1ccc(Cl)cc1 | CC(=O)O[C]=C=Cc1ccc(Cl)cc1 + [H] | 384 |
| 2-furyl | Clc1ccc(C=C=Cc2ccco2)cc1 | Clc1ccc(C=C=[C]c2ccco2)cc1 + [H] | 339 |
| hydroxy | OC=C=Cc1ccc(Cl)cc1 | O[C]=C=Cc1ccc(Cl)cc1 + [H] | 377 |

Oxime formation with NO:

| substituent | molecule | product | reaction enthalpy (kJ/mol) |
| --- | --- | --- | --- |
| carbamoyl | NC(=O)c1cccc(C(=O)CC(F)(F)F)c1 | NC(=O)c1cccc(C(CC(F)(F)F)=NO)c1 + O | -47 |
| isopropyl | CC(C)c1cccc(C(=O)CC(F)(F)F)c1 | CC(C)c1cccc(C(CC(F)(F)F)=NO)c1 + O | -46 |
| methylsulfonyl | CS(=O)(=O)c1cccc(C(=O)CC(F)(F)F)c1 | CS(=O)(=O)c1cccc(C(CC(F)(F)F)=NO)c1 + O | -47 |
| mercapto | O=C(CC(F)(F)F)c1cccc(S)c1 | ON=C(CC(F)(F)F)c1cccc(S)c1 + O | -46 |
| ethynyl | C#Cc1cccc(C(=O)CC(F)(F)F)c1 | C#Cc1cccc(C(CC(F)(F)F)=NO)c1 + O | -41 |
| vinyl | C=Cc1cccc(C(=O)CC(F)(F)F)c1 | C=Cc1cccc(C(CC(F)(F)F)=NO)c1 + O | -47 |
| chloro | O=C(CC(F)(F)F)c1cccc(Cl)c1 | ON=C(CC(F)(F)F)c1cccc(Cl)c1 + O | -48 |
| H | O=C(CC(F)(F)F)c1ccccc1 | ON=C(CC(F)(F)F)c1ccccc1 + O | -46 |

Proton affinity:

| substituent | molecule | product | proton affinity (kJ/mol) |
| --- | --- | --- | --- |
| cyano | N#CC1CCN(S)C(=O)C1 | N#CC1CCN(S)C(=[OH+])C1 | 872 |
| tert-butyl | CC(C)(C)C1CCN(S)C(=O)C1 | CC(C)(C)C1CCN(S)C(=[OH+])C1 | 921 |
| cyclopropyl | O=C1CC(C2CC2)CCN1S | [OH+]=C1CC(C2CC2)CCN1S | 917 |
| ethyl | CCC1CCN(S)C(=O)C1 | CCC1CCN(S)C(=[OH+])C1 | 906 |
| methylthio | CSC1CCN(S)C(=O)C1 | CSC1CCN(S)C(=[OH+])C1 | 902 |
| trifluoromethyl | O=C1CC(C(F)(F)F)CCN1S | [OH+]=C1CC(C(F)(F)F)CCN1S | 889 |
| carbamoyl | NC(=O)C1CCN(S)C(=O)C1 | NC(=O)C1CCN(S)C(=[OH+])C1 | 935 |
| methoxy | COC1CCN(S)C(=O)C1 | COC1CCN(S)C(=[OH+])C1 | 905 |